# Heats of reaction (computed, gas phase, 298.15 K, ±0.6 kcal/mol)

reaction: reaction enthalpy (kcal/mol)
C#CC1(C#N)CCCN1 + ClCl (chlorine) → C#CC1(C#N)NCCC1Cl + Cl (hydrogen chloride): -27.2
C#CC1(C#N)CCCN1 + C (methane) → C#C (acetylene) + CC1(C#N)CCCN1: 0.1
C#CC1(C#N)CCCN1 + C (methane) → C#CC1(C)CCCN1 + C#N (hydrogen cyanide): 2.9
C#CC1(C#N)CCCN1 + O (water) → C#CC1(C(N)=O)CCCN1: -22.8
C#CC1(C#N)CCCN1 + ClCl (chlorine) → C#CC1(C#N)CCC(Cl)N1 + Cl (hydrogen chloride): -34.0
C#CC1(C#N)CCCN1 + [H][H] (hydrogen) → C=CC1(C#N)CCCN1: -46.0